# Calculated electron affinities of radicals (isolated molecules, 298.15 K, ±0.5 kcal/mol)

radical,anion,electron affinity (kcal/mol)
CN(C=O)CC[NH],CN(C=O)CC[NH-],26.9
CN(C=O)C[CH]C(=O)O,CN(C=O)C[CH-]C(=O)O,53.0
CN(C=O)CCC([O])=O,CN(C=O)CCC(=O)[O-],86.7